**Effects of one substituent (calculated, isolated molecules)**

Length of the C=C bond

substituent,molecule,length of the C=C bond (Å)
H,C#CCC(C)=C=O,1.313
acetyl,C#CCC(=C=O)CC(C)=O,1.313
4-pyridyl,C#CCC(=C=O)Cc1ccncc1,1.313
amino,C#CCC(=C=O)CN,1.313
4-cyanophenyl,C#CCC(=C=O)Cc1ccc(C#N)cc1,1.313
tert-butyl,C#CCC(=C=O)CC(C)(C)C,1.314
carbamoyl,C#CCC(=C=O)CC(N)=O,1.315

Length of the C=O bond

substituent,molecule,length of the C=O bond (Å)
methoxycarbonyl,COC(=O)CC(=O)CC=[N+]=[N-],1.208
acetyl,CC(=O)CC(=O)CC=[N+]=[N-],1.208
carboxy,[N-]=[N+]=CCC(=O)CC(=O)O,1.208
H,CC(=O)CC=[N+]=[N-],1.209
vinyl,C=CCC(=O)CC=[N+]=[N-],1.209
dimethylamino,CN(C)CC(=O)CC=[N+]=[N-],1.210
isopropyl,CC(C)CC(=O)CC=[N+]=[N-],1.210
methyl,CCC(=O)CC=[N+]=[N-],1.210

Length of the N-S bond

substituent,molecule,length of the N-S bond (Å)
aminomethyl,NCCNS(=O)(=O)c1cccc(Cl)c1,1.623
acetamido,CC(=O)NCNS(=O)(=O)c1cccc(Cl)c1,1.628
hydroxymethyl,O=S(=O)(NCCO)c1cccc(Cl)c1,1.628
tert-butyl,CC(C)(C)CNS(=O)(=O)c1cccc(Cl)c1,1.628
ethyl,CCCNS(=O)(=O)c1cccc(Cl)c1,1.628
trifluoromethyl,O=S(=O)(NCC(F)(F)F)c1cccc(Cl)c1,1.628
cyclopropyl,O=S(=O)(NCC1CC1)c1cccc(Cl)c1,1.629
methyl,CCNS(=O)(=O)c1cccc(Cl)c1,1.629
isopropyl,CC(C)CNS(=O)(=O)c1cccc(Cl)c1,1.630
formyl,O=CCNS(=O)(=O)c1cccc(Cl)c1,1.630
H,CNS(=O)(=O)c1cccc(Cl)c1,1.630
amino,NCNS(=O)(=O)c1cccc(Cl)c1,1.631
vinyl,C=CCNS(=O)(=O)c1cccc(Cl)c1,1.631
methoxycarbonyl,COC(=O)CNS(=O)(=O)c1cccc(Cl)c1,1.632
methylthio,CSCNS(=O)(=O)c1cccc(Cl)c1,1.634
acetoxy,CC(=O)OCNS(=O)(=O)c1cccc(Cl)c1,1.636
ethynyl,C#CCNS(=O)(=O)c1cccc(Cl)c1,1.637
mercapto,O=S(=O)(NCS)c1cccc(Cl)c1,1.637
hydroxy,O=S(=O)(NCO)c1cccc(Cl)c1,1.638
carboxy,O=C(O)CNS(=O)(=O)c1cccc(Cl)c1,1.638
methoxy,COCNS(=O)(=O)c1cccc(Cl)c1,1.638
carbamoyl,NC(=O)CNS(=O)(=O)c1cccc(Cl)c1,1.639
methylsulfonyl,CS(=O)(=O)CNS(=O)(=O)c1cccc(Cl)c1,1.640
acetyl,CC(=O)CNS(=O)(=O)c1cccc(Cl)c1,1.641
dimethylamino,CN(C)CNS(=O)(=O)c1cccc(Cl)c1,1.641
fluoro,O=S(=O)(NCF)c1cccc(Cl)c1,1.643
chloro,O=S(=O)(NCCl)c1cccc(Cl)c1,1.644
phenyl,O=S(=O)(NCc1ccccc1)c1cccc(Cl)c1,1.645
bromo,O=S(=O)(NCBr)c1cccc(Cl)c1,1.645
cyano,N#CCNS(=O)(=O)c1cccc(Cl)c1,1.646
nitro,O=[N+]([O-])CNS(=O)(=O)c1cccc(Cl)c1,1.652